**Calculated conformers (gas phase, atoms numbered as in the SMILES, hydrogens last, from a machine-learned potential, ±0.1 kcal/mol)**

CC(=O)N[C@@]1(O)CO[C@@H]2CC[C@@H](S(C)(=O)=O)C[C@H]21

conformer: shape, energy above the lowest (kcal/mol)
- 1: C1-C2-N4-C5 -176°; C2-N4-C5-O6 46°; N4-C5-O6-H23 -51°; C11-C12-S13-C14 -177°; O8 on C9 equatorial; S13 on C12 equatorial; C5 on C18 equatorial; hydrogen bond O6-H···O3 1.93 Å, 0.00
- 2: C1-C2-N4-C5 175°; C2-N4-C5-O6 -59°; N4-C5-O6-H23 61°; C11-C12-S13-C14 -62°; O8 on C9 equatorial; S13 on C12 equatorial; C5 on C18 equatorial; hydrogen bond O6-H···O3 2.15 Å, 0.77
- 3: C1-C2-N4-C5 175°; C2-N4-C5-O6 -57°; N4-C5-O6-H23 60°; C11-C12-S13-C14 -170°; O8 on C9 equatorial; S13 on C12 equatorial; C5 on C18 equatorial; hydrogen bond O6-H···O3 2.10 Å, 0.84
- 4: C1-C2-N4-C5 -175°; C2-N4-C5-O6 45°; N4-C5-O6-H23 -52°; C11-C12-S13-C14 70°; O8 on C9 equatorial; S13 on C12 equatorial; C5 on C18 equatorial; hydrogen bond O6-H···O3 1.96 Å, 1.63

CC(=O)N[C@@]1(O)CO[C@@H]2CC[C@H](S(C)(=O)=O)C[C@@H]21

- 1: C1-C2-N4-C5 177°; C2-N4-C5-O6 53°; N4-C5-O6-H23 -52°; C11-C12-S13-C14 -180°; hydrogen bond O6-H···O3 1.96 Å, 0.00
- 2: C1-C2-N4-C5 -173°; C2-N4-C5-O6 -54°; N4-C5-O6-H23 53°; C11-C12-S13-C14 -179°; hydrogen bond O6-H···O3 1.96 Å, 1.35
- 3: C1-C2-N4-C5 179°; C2-N4-C5-O6 53°; N4-C5-O6-H23 -54°; C11-C12-S13-C14 -61°; hydrogen bond O6-H···O3 1.98 Å, 1.45
- 4: C1-C2-N4-C5 173°; C2-N4-C5-O6 -52°; N4-C5-O6-H23 60°; C11-C12-S13-C14 -69°; hydrogen bond O6-H···O3 2.05 Å, 1.78
- 5: C1-C2-N4-C5 175°; C2-N4-C5-O6 -57°; N4-C5-O6-H23 61°; C11-C12-S13-C14 -177°; hydrogen bond O6-H···O3 2.10 Å, 2.37

CC(=O)N[C@@]1(O)CO[C@@H]2CC[C@H](S(C)(=O)=O)C[C@H]21

- 1: C1-C2-N4-C5 -173°; C2-N4-C5-O6 45°; N4-C5-O6-H23 -52°; C11-C12-S13-C14 171°; O8 on C9 equatorial; S13 on C12 axial; C5 on C18 equatorial; hydrogen bond O6-H···O3 1.95 Å, 0.00
- 2: C1-C2-N4-C5 -174°; C2-N4-C5-O6 45°; N4-C5-O6-H23 -53°; C11-C12-S13-C14 68°; O8 on C9 equatorial; S13 on C12 axial; C5 on C18 equatorial; hydrogen bond O6-H···O3 1.97 Å, 0.85
- 3: C1-C2-N4-C5 -176°; C2-N4-C5-O6 46°; N4-C5-O6-H23 -54°; C11-C12-S13-C14 68°; O8 on C9 equatorial; S13 on C12 axial; C5 on C18 equatorial; hydrogen bond O6-H···O3 1.98 Å, 0.92
- 4: C1-C2-N4-C5 171°; C2-N4-C5-O6 -59°; N4-C5-O6-H23 62°; C11-C12-S13-C14 -75°; O8 on C9 equatorial; S13 on C12 axial; C5 on C18 equatorial; hydrogen bond O6-H···O3 2.18 Å, 2.53
- 5: C1-C2-N4-C5 -173°; C2-N4-C5-O6 43°; N4-C5-O6-H23 -51°; C11-C12-S13-C14 180°; hydrogen bond O6-H···O3 1.94 Å, 3.82

COC[Si@@](C)(CNC(C)=O)c1nc(C)sc1OC/N=C\C1CCC1

- 1: C1-O2-C3-Si4 -180°; O2-C3-Si4-C5 -61°; C3-Si4-C6-N7 113°; Si4-C6-N7-C8 -69°; C6-N7-C8-C9 166°, 0.00
- 2: C1-O2-C3-Si4 174°; O2-C3-Si4-C5 51°; C3-Si4-C6-N7 -177°; Si4-C6-N7-C8 142°; C6-N7-C8-C9 -180°; hydrogen bond N7-H···N19 2.13 Å, 0.07
- 3: C1-O2-C3-Si4 113°; O2-C3-Si4-C5 -61°; C3-Si4-C6-N7 -60°; Si4-C6-N7-C8 -145°; C6-N7-C8-C9 -179°; hydrogen bond N7-H···O2 2.17 Å, 2.76
- 4: C1-O2-C3-Si4 179°; O2-C3-Si4-C5 57°; C3-Si4-C6-N7 -66°; Si4-C6-N7-C8 85°; C6-N7-C8-C9 178°, 3.20

CC(=O)N[C@@H]1C[C@@H](C(C)(C)C)CCC1=O

- 1: C1-C2-N4-C5 -174°; C2-N4-C5-C6 -76°; C6-C7-C8-C9 -65°, 0.00
- 2: C1-C2-N4-C5 -174°; C2-N4-C5-C6 -77°; C6-C7-C8-C9 -169°, 0.86
- 3: C1-C2-N4-C5 -173°; C2-N4-C5-C6 -80°; C6-C7-C8-C9 86°, 1.36
- 4: C1-C2-N4-C5 -172°; C2-N4-C5-C6 -76°; C6-C7-C8-C9 -67°, 1.83

CC(=O)N[C@@H]1C[C@H](C(C)(C)C)CCC1=O

- 1: C1-C2-N4-C5 -178°; C2-N4-C5-C6 -76°; C6-C7-C8-C9 -57°, 0.00
- 2: C1-C2-N4-C5 -174°; C2-N4-C5-C6 -79°; C6-C7-C8-C9 57°, 0.18
- 3: C1-C2-N4-C5 -173°; C2-N4-C5-C6 -76°; C6-C7-C8-C9 -73°, 3.39
- 4: C1-C2-N4-C5 -171°; C2-N4-C5-C6 -80°; C6-C7-C8-C9 48°, 3.55
- 5: C1-C2-N4-C5 -174°; C2-N4-C5-C6 -78°; C6-C7-C8-C9 -74°, 3.62